Computed vibrations (isolated molecules, harmonic)

**C=C(CO/C=C/N)N(C)C, C7H14N2O**

Harmonic vibrations (cm^-1): 42, 66, 100, 141, 170, 197, 237, 254, 264, 275, 330, 346, 365, 431, 470, 527, 611, 694, 729, 775, 792, 811, 827, 921, 967, 995, 1028, 1056, 1086, 1092, 1126, 1174, 1195, 1234, 1265, 1270, 1289, 1339, 1378, 1382, 1435, 1445, 1459, 1487, 1494, 1498, 1511, 1528, 1534, 1653, 1676, 1725, 2974, 2995, 3009, 3065, 3087, 3096, 3133, 3158, 3178, 3189, 3214, 3268, 3522, 3617
Zero-point energy: 131.8 kcal/mol
Entropy at 298.15 K (vibrations below 60 cm^-1 counted as 60): 443.2 J/(mol K)
Rotational constants (GHz): 3.179, 0.582, 0.526

**C=C(CO/C=C\N)N(C)C, C7H14N2O**

Harmonic vibrations (cm^-1): 14, 52, 73, 110, 176, 188, 242, 245, 258, 321, 342, 389, 432, 466, 502, 526, 649, 690, 727, 739, 751, 769, 818, 878, 936, 970, 1033, 1060, 1076, 1087, 1127, 1136, 1172, 1204, 1245, 1286, 1303, 1320, 1376, 1416, 1432, 1444, 1460, 1486, 1495, 1497, 1507, 1519, 1534, 1649, 1667, 1742, 2976, 2996, 3050, 3086, 3097, 3113, 3134, 3165, 3175, 3212, 3232, 3265, 3548, 3653
Zero-point energy: 131.9 kcal/mol
Entropy at 298.15 K (vibrations below 60 cm^-1 counted as 60): 445.1 J/(mol K)
Rotational constants (GHz): 2.424, 0.710, 0.638

**CC(C)(C)c1cncc(OC(=O)c2ncon2)c1B(O)O, C12H14BN3O5**

Harmonic vibrations (cm^-1): 20, 33, 36, 66, 79, 97, 111, 138, 150, 160, 188, 222, 224, 246, 262, 268, 299, 312, 330, 348, 370, 396, 427, 437, 482, 484, 530, 557, 583, 585, 613, 631, 640, 652, 674, 691, 755, 778, 812, 832, 859, 911, 920, 938, 943, 948, 956, 965, 968, 978, 1002, 1025, 1051, 1055, 1059, 1119, 1129, 1156, 1194, 1220, 1232, 1245, 1263, 1272, 1310, 1319, 1368, 1402, 1404, 1416, 1422, 1435, 1449, 1484, 1492, 1496, 1506, 1510, 1516, 1523, 1533, 1574, 1577, 1636, 1809, 3030, 3034, 3038, 3102, 3106, 3113, 3116, 3130, 3144, 3181, 3216, 3283, 3818, 3841
Zero-point energy: 167.6 kcal/mol
Entropy at 298.15 K (vibrations below 60 cm^-1 counted as 60): 595.5 J/(mol K)
Rotational constants (GHz): 0.711, 0.175, 0.158

**CSc1ccc2c(n1)c(C#N)cc1ncccc12, C14H9N3S**

Harmonic vibrations (cm^-1): 46, 78, 84, 99, 120, 154, 155, 186, 217, 240, 312, 335, 366, 386, 387, 434, 442, 503, 510, 529, 534, 583, 627, 640, 668, 683, 738, 744, 775, 794, 818, 848, 878, 900, 935, 966, 979, 986, 991, 1001, 1006, 1061, 1072, 1124, 1165, 1177, 1204, 1215, 1277, 1331, 1347, 1356, 1362, 1382, 1418, 1460, 1464, 1477, 1482, 1498, 1552, 1611, 1624, 1638, 1657, 2282, 3064, 3165, 3169, 3173, 3191, 3199, 3209, 3216, 3216
Zero-point energy: 123.7 kcal/mol
Entropy at 298.15 K (vibrations below 60 cm^-1 counted as 60): 504.9 J/(mol K)
Rotational constants (GHz): 0.777, 0.258, 0.194

**Nc1ncc(S(N)(=O)=O)c(C(F)(F)F)c1N, C6H7F3N4O2S**

Harmonic vibrations (cm^-1): 39, 67, 94, 120, 168, 182, 213, 231, 245, 248, 312, 324, 342, 366, 382, 389, 412, 439, 512, 524, 532, 538, 546, 580, 599, 616, 628, 655, 689, 711, 724, 764, 813, 878, 895, 954, 987, 1098, 1104, 1122, 1157, 1192, 1205, 1238, 1284, 1319, 1350, 1362, 1420, 1480, 1505, 1587, 1596, 1630, 1656, 1672, 3231, 3545, 3546, 3551, 3659, 3665, 3682
Zero-point energy: 98.0 kcal/mol
Entropy at 298.15 K (vibrations below 60 cm^-1 counted as 60): 496.7 J/(mol K)
Rotational constants (GHz): 0.690, 0.459, 0.308